## Conformers, computed (isolated molecules, atoms numbered as in the SMILES, hydrogens last, from a machine-learned potential, ±0.004 eV)

### C=CC(O)(C=C)c1cnon1

{"conformer": "1", "shape": "C1-C2-C3-O4 -3°; C2-C3-O4-H15 -62°; C2-C3-C5-C6 128°; C2-C3-C7-C8 -120°", "energy_above_the_lowest_ev": 0.000}
{"conformer": "2", "shape": "C1-C2-C3-O4 -12°; C2-C3-O4-H15 -51°; C2-C3-C5-C6 -121°; C2-C3-C7-C8 163°", "energy_above_the_lowest_ev": 0.007}
{"conformer": "3", "shape": "C1-C2-C3-O4 -140°; C2-C3-O4-H15 -163°; C2-C3-C5-C6 123°; C2-C3-C7-C8 -44°", "energy_above_the_lowest_ev": 0.015}
{"conformer": "4", "shape": "C1-C2-C3-O4 9°; C2-C3-O4-H15 -155°; C2-C3-C5-C6 -121°; C2-C3-C7-C8 -112°", "energy_above_the_lowest_ev": 0.029}
{"conformer": "5", "shape": "C1-C2-C3-O4 -125°; C2-C3-O4-H15 -44°; C2-C3-C5-C6 103°; C2-C3-C7-C8 161°", "energy_above_the_lowest_ev": 0.071}

### C=C[C@](O)(C=O)c1nnc[nH]1

{"conformer": "1", "shape": "C1-C2-C3-O4 10°; C2-C3-O4-H15 -115°; C2-C3-C5-O6 119°; C2-C3-C7-N8 57°; hydrogen bond O4-H···O6 1.98 Å", "energy_above_the_lowest_ev": 0.000}
{"conformer": "2", "shape": "C1-C2-C3-O4 -149°; C2-C3-O4-H15 -116°; C2-C3-C5-O6 115°; C2-C3-C7-N8 69°; hydrogen bond O4-H···O6 1.99 Å", "energy_above_the_lowest_ev": 0.004}
{"conformer": "3", "shape": "C1-C2-C3-O4 2°; C2-C3-O4-H15 107°; C2-C3-C5-O6 -78°; C2-C3-C7-N8 -105°; hydrogen bond O4-H···N8 2.11 Å; hydrogen bond N11-H···O6 2.29 Å", "energy_above_the_lowest_ev": 0.057}
{"conformer": "4", "shape": "C1-C2-C3-O4 139°; C2-C3-O4-H15 110°; C2-C3-C5-O6 -81°; C2-C3-C7-N8 -104°; hydrogen bond O4-H···N8 2.08 Å", "energy_above_the_lowest_ev": 0.099}

### C=C[C@](O)(Cl)OC(=O)c1cnsn1

{"conformer": "1", "shape": "C1-C2-C3-O4 5°; C2-C3-O4-H17 178°; C2-C3-O6-C7 -173°; C3-O6-C7-O8 4°; O6-C7-C9-C10 180°; hydrogen bond O4-H···O8 1.94 Å", "energy_above_the_lowest_ev": 0.000}
{"conformer": "2", "shape": "C1-C2-C3-O4 -129°; C2-C3-O4-H17 -179°; C2-C3-O6-C7 -172°; C3-O6-C7-O8 3°; O6-C7-C9-C10 179°; hydrogen bond O4-H···O8 1.98 Å", "energy_above_the_lowest_ev": 0.007}
{"conformer": "3", "shape": "C1-C2-C3-O4 3°; C2-C3-O4-H17 178°; C2-C3-O6-C7 -173°; C3-O6-C7-O8 5°; O6-C7-C9-C10 1°; hydrogen bond O4-H···O8 1.94 Å", "energy_above_the_lowest_ev": 0.033}
{"conformer": "4", "shape": "C1-C2-C3-O4 -126°; C2-C3-O4-H17 -179°; C2-C3-O6-C7 -172°; C3-O6-C7-O8 5°; O6-C7-C9-C10 6°; hydrogen bond O4-H···O8 1.95 Å", "energy_above_the_lowest_ev": 0.067}

### C=C[C@](O)(F)[C@H](C)c1c(C(=O)O)c(/C=N/O)cc2nn[nH]c12

{"conformer": "1", "shape": "C1-C2-C3-O4 113°; C2-C3-O4-H26 -43°; C2-C3-C6-C7 172°; C3-C6-C8-C9 -118°; C8-C9-C10-O11 65°", "energy_above_the_lowest_ev": 0.000}
{"conformer": "2", "shape": "C1-C2-C3-O4 -24°; C2-C3-O4-H26 -47°; C2-C3-C6-C7 169°; C3-C6-C8-C9 -122°; C8-C9-C10-O11 -76°", "energy_above_the_lowest_ev": 0.036}
{"conformer": "3", "shape": "C1-C2-C3-O4 -20°; C2-C3-O4-H26 -48°; C2-C3-C6-C7 -78°; C3-C6-C8-C9 -125°; C8-C9-C10-O11 -58°; hydrogen bond N21-H···O4 1.99 Å", "energy_above_the_lowest_ev": 0.053}
{"conformer": "4", "shape": "C1-C2-C3-O4 116°; C2-C3-O4-H26 -45°; C2-C3-C6-C7 -78°; C3-C6-C8-C9 -132°; C8-C9-C10-O11 -72°; hydrogen bond N21-H···O4 1.97 Å", "energy_above_the_lowest_ev": 0.067}
{"conformer": "5", "shape": "C1-C2-C3-O4 120°; C2-C3-O4-H26 -46°; C2-C3-C6-C7 -78°; C3-C6-C8-C9 -129°; C8-C9-C10-O11 88°; hydrogen bond N21-H···O4 1.99 Å", "energy_above_the_lowest_ev": 0.090}

### C=C[C@](O)(F)[C@H](C)c1c(C(=O)O)c(/C=N\O)cc2nn[nH]c12

{"conformer": "1", "shape": "C1-C2-C3-O4 -27°; C2-C3-O4-H26 -44°; C2-C3-C6-C7 169°; C3-C6-C8-C9 -120°; C8-C9-C10-O11 97°", "energy_above_the_lowest_ev": 0.000}
{"conformer": "2", "shape": "C1-C2-C3-O4 -20°; C2-C3-O4-H26 -49°; C2-C3-C6-C7 -76°; C3-C6-C8-C9 -123°; C8-C9-C10-O11 -62°; hydrogen bond N21-H···O4 2.02 Å", "energy_above_the_lowest_ev": 0.009}
{"conformer": "3", "shape": "C1-C2-C3-O4 -19°; C2-C3-O4-H26 -50°; C2-C3-C6-C7 -79°; C3-C6-C8-C9 -123°; C8-C9-C10-O11 61°; hydrogen bond N21-H···O4 2.03 Å", "energy_above_the_lowest_ev": 0.024}
{"conformer": "4", "shape": "C1-C2-C3-O4 -21°; C2-C3-O4-H26 -49°; C2-C3-C6-C7 -77°; C3-C6-C8-C9 -125°; C8-C9-C10-O11 -71°; hydrogen bond N21-H···O4 2.01 Å", "energy_above_the_lowest_ev": 0.027}

### C=CC(O)(O)[C@H](/C=N/c1ccc(O)cn1)c1nnn[nH]1

{"conformer": "1", "shape": "C1-C2-C3-O4 -133°; C2-C3-O4-H24 -163°; C2-C3-O5-H25 -73°; C2-C3-C6-C7 -56°; C3-C6-C7-N8 -122°; hydrogen bond O4-H···N17 1.91 Å; hydrogen bond N20-H···N8 2.05 Å", "energy_above_the_lowest_ev": 0.000}
{"conformer": "2", "shape": "C1-C2-C3-O4 -133°; C2-C3-O4-H24 -164°; C2-C3-O5-H25 -73°; C2-C3-C6-C7 -57°; C3-C6-C7-N8 -125°; hydrogen bond O4-H···N17 1.90 Å; hydrogen bond N20-H···N8 2.04 Å", "energy_above_the_lowest_ev": 0.013}
{"conformer": "3", "shape": "C1-C2-C3-O4 -5°; C2-C3-O4-H24 80°; C2-C3-O5-H25 70°; C2-C3-C6-C7 64°; C3-C6-C7-N8 -131°; hydrogen bond O4-H···N17 1.92 Å; hydrogen bond N20-H···N8 2.06 Å", "energy_above_the_lowest_ev": 0.057}
{"conformer": "4", "shape": "C1-C2-C3-O4 -7°; C2-C3-O4-H24 168°; C2-C3-O5-H25 67°; C2-C3-C6-C7 -178°; C3-C6-C7-N8 32°; hydrogen bond O4-H···N8 1.84 Å; hydrogen bond N20-H···O5 2.18 Å", "energy_above_the_lowest_ev": 0.070}
{"conformer": "5", "shape": "C1-C2-C3-O4 133°; C2-C3-O4-H24 165°; C2-C3-O5-H25 70°; C2-C3-C6-C7 -174°; C3-C6-C7-N8 35°; hydrogen bond O4-H···N8 1.84 Å; hydrogen bond N20-H···O5 2.20 Å", "energy_above_the_lowest_ev": 0.092}